Calculated electron affinities of radicals (isolated molecules, 298.15 K, ±3 kJ/mol)

radical: anion; electron affinity (kJ/mol)
- [CH2]C(=O)NC1CN(F)CCO1: [CH2-]C(=O)NC1CN(F)CCO1; 185
- CC(=O)[N]C1CN(F)CCO1: CC(=O)[N-]C1CN(F)CCO1; 302
- [CH2]C(=O)NC1CCN(Cc2ccccc2)C(=O)C1: [CH2-]C(=O)NC1CCN(Cc2ccccc2)C(=O)C1; 179
- CC(=O)[N]C1CCN(Cc2ccccc2)C(=O)C1: CC(=O)[N-]C1CCN(Cc2ccccc2)C(=O)C1; 300
- CC(=O)NC1[CH]C(=O)N(Cc2ccccc2)CC1: CC(=O)NC1[CH-]C(=O)N(Cc2ccccc2)CC1; 204